Bond dissociation enthalpy by substituent, computed (gas phase, 298.15 K, ±0.6 kcal/mol)

substituent      molecule                        product                                 bond dissociation enthalpy (kcal/mol)
aminomethyl      CC(=O)c1ccc2cccc(CN)c2c1        CC(=O)c1ccc2[c]ccc(CN)c2c1 + [H]        113.3
methylthio       CSc1cccc2ccc(C(C)=O)cc12        CSc1cc[c]c2ccc(C(C)=O)cc12 + [H]        113.4
isopropyl        CC(=O)c1ccc2cccc(C(C)C)c2c1     CC(=O)c1ccc2[c]ccc(C(C)C)c2c1 + [H]     113.5
chloro           CC(=O)c1ccc2cccc(Cl)c2c1        CC(=O)c1ccc2[c]ccc(Cl)c2c1 + [H]        113.9
amino            CC(=O)c1ccc2cccc(N)c2c1         CC(=O)c1ccc2[c]ccc(N)c2c1 + [H]         114.2
H                CC(=O)c1ccc2ccccc2c1            CC(=O)c1ccc2[c]cccc2c1 + [H]            113.3
trifluoromethyl  CC(=O)c1ccc2cccc(C(F)(F)F)c2c1  CC(=O)c1ccc2[c]ccc(C(F)(F)F)c2c1 + [H]  113.5
carbamoyl        CC(=O)c1ccc2cccc(C(N)=O)c2c1    CC(=O)c1ccc2[c]ccc(C(N)=O)c2c1 + [H]    113.3